# Tautomeric equilibria (calculated, gas phase, 298.15 K, machine-learned potential, ±0.3 kcal/mol)

| tautomer A | tautomer B | ΔH (A to B) (kcal/mol) | ΔG (A to B) (kcal/mol) |
| --- | --- | --- | --- |
| CC(C)=C1C=CC(Cc2ccccc2)=N1 | C=C(C)c1ccc(Cc2ccccc2)[nH]1 | -6.0 | -5.8 |
| S=C1N=C(S)CS1 | Sc1csc(S)n1 | -4.2 | -5.4 |
| S=C1CSC(S)=N1 | Sc1csc(S)n1 | -5.7 | -6.7 |
| S=C1CSC(=S)N1 | Sc1csc(S)n1 | 6.9 | 5.5 |
| S=c1[nH]c(S)cs1 | Sc1csc(S)n1 | 2.3 | 1.1 |
| C=C(O)OCP(=O)(OC)OC | COP(=O)(COC(C)=O)OC | -24.4 | -24.9 |